Proton affinities (computed, gas phase, 298.15 K, machine-learned potential, ±1.8 kJ/mol)

ONc1cn[nH]n1

| ion formed | atom | proton affinity (kJ/mol) |
| --- | --- | --- |
| ONc1cn[nH][nH+]1 | N | 858 |
| ONc1c[nH+][nH]n1 | N | 843 |
| O[NH2+]c1cn[nH]n1 | N | 827 |
| [OH2+]Nc1cn[nH]n1 | O | 757 |

ONc1cnccn1

| ion formed | atom | proton affinity (kJ/mol) |
| --- | --- | --- |
| ONc1c[nH+]ccn1 | N | 905 |
| ONc1cncc[nH+]1 | N | 903 |
| O[NH2+]c1cnccn1 | N | 833 |

ONc1cncnc1

| ion formed | atom | proton affinity (kJ/mol) |
| --- | --- | --- |
| ONc1cnc[nH+]c1 | N | 910 |
| O[NH2+]c1cncnc1 | N | 808 |

ONc1cncnn1

| ion formed | atom | proton affinity (kJ/mol) |
| --- | --- | --- |
| ONc1cncn[nH+]1 | N | 895 |
| ONc1cnc[nH+]n1 | N | 894 |
| ONc1c[nH+]cnn1 | N | 854 |
| O[NH2+]c1cncnn1 | N | 794 |

ONc1cncs1

| ion formed | atom | proton affinity (kJ/mol) |
| --- | --- | --- |
| ONc1c[nH+]cs1 | N | 921 |
| O[NH2+]c1cncs1 | N | 823 |

ONc1cnon1

| ion formed | atom | proton affinity (kJ/mol) |
| --- | --- | --- |
| ONc1cno[nH+]1 | N | 822 |
| ONc1c[nH+]on1 | N | 793 |
| O[NH2+]c1cnon1 | N | 765 |
| [OH2+]Nc1cnon1 | O | 705 |

ONc1cnsn1

| ion formed | atom | proton affinity (kJ/mol) |
| --- | --- | --- |
| ONc1cns[nH+]1 | N | 860 |
| ONc1c[nH+]sn1 | N | 843 |
| O[NH2+]c1cnsn1 | N | 804 |

ONc1cocn1

| ion formed | atom | proton affinity (kJ/mol) |
| --- | --- | --- |
| ONc1coc[nH+]1 | N | 879 |
| O[NH2+]c1cocn1 | N | 834 |

ONc1csnn1

| ion formed | atom | proton affinity (kJ/mol) |
| --- | --- | --- |
| ONc1csn[nH+]1 | N | 880 |
| ONc1cs[nH+]n1 | N | 854 |
| O[NH2+]c1csnn1 | N | 812 |

ONc1nc(O)no1

| ion formed | atom | proton affinity (kJ/mol) |
| --- | --- | --- |
| ONc1[nH+]c(O)no1 | N | 865 |
| ONc1nc(O)[nH+]o1 | N | 862 |
| O[NH2+]c1nc(O)no1 | N | 753 |
| ONc1nc([OH2+])no1 | O | 672 |

ONc1ncon1

| ion formed | atom | proton affinity (kJ/mol) |
| --- | --- | --- |
| ONc1nco[nH+]1 | N | 849 |
| ONc1noc[nH+]1 | N | 835 |
| O[NH2+]c1ncon1 | N | 789 |
| [OH2+]Nc1ncon1 | O | 720 |

ONc1nn[nH]n1

| ion formed | atom | proton affinity (kJ/mol) |
| --- | --- | --- |
| ONc1n[nH]n[nH+]1 | N | 866 |
| ONc1nn[nH][nH+]1 | N | 814 |
| O[NH2+]c1nn[nH]n1 | N | 797 |
| ONc1n[nH][nH+]n1 | N | 789 |
| [OH2+]Nc1nn[nH]n1 | O | 716 |